Relaxed molecules: calculated positions (Å); atoms in no particular order

atom  x (Å)   y (Å)   z (Å)
F1    -2.321  -2.358  -0.451
F2    -3.212  -0.407  -0.256
H3    -0.037  -1.170  -0.188
H4    0.140   2.313   1.316
H5    1.399   1.843   3.164
H6    2.179   -0.279  -2.898
H7    -1.362  1.600   -0.368
H8    1.655   -0.391  -1.124
H9    -0.110  -0.328  -3.669
C10   -2.137  -1.138  0.046
C11   0.163   1.273   1.015
F12   -2.078  -1.240  1.377
C13   1.387   -0.342  -2.169
H14   2.369   0.423   3.331
C15   -0.686  0.873   0.067
C16   0.135   -0.373  -2.618
O17   1.486   -0.705  1.310
O18   -1.013  -0.466  -1.886
C19   -0.853  -0.515  -0.484
C20   1.165   0.406   1.696
N21   1.734   0.978   2.788

Bonds of each atom but hydrogen, with their lengths:
F1: C10 1.330
F2: C10 1.335
C10: F1 1.330, F2 1.335, F12 1.336, C19 1.522
C11: H4 1.083, C15 1.334, C20 1.490
F12: C10 1.336
C13: H6 1.078, H8 1.080, C16 1.330
C15: H7 1.084, C11 1.334, C19 1.503
C16: H9 1.080, C13 1.330, O18 1.365
O17: C20 1.219
O18: C16 1.365, C19 1.412
C19: H3 1.087, C10 1.522, C15 1.503, O18 1.412
C20: C11 1.490, O17 1.219, N21 1.358
N21: H5 1.001, H14 1.003, C20 1.358

Double bonds: C11=C15, C13=C16, O17=C20

SMILES: C=CO[C@@H](/C=C\C(N)=O)C(F)(F)F

Atoms in the order of the SMILES: C13, C16, O18, C19, C15, C11, C20, N21, O17, C10, F2, F1, F12

atom  x (Å)   y (Å)   z (Å)
C1    -1.750  1.320   -0.029
H2    -2.674  1.670   0.416
H3    1.615   0.257   -1.621
H4    -0.708  -0.716  -1.726
H5    -2.653  0.725   -1.864
C6    0.736   0.795   -1.267
C7    -0.528  0.331   -1.974
H8    1.416   1.136   0.757
H9    0.899   1.859   -1.464
C10   0.619   0.610   0.233
H11   -1.670  2.164   -1.979
O12   0.810   -0.811  0.485
H13   1.684   -2.869  2.856
C14   1.264   -2.634  1.885
H15   1.889   -3.033  1.089
H16   -0.409  0.393   -3.056
H17   0.279   -3.088  1.793
O18   1.274   -0.348  2.637
C19   1.129   -1.147  1.745
C20   -0.711  1.054   0.767
C21   -1.717  1.170   -1.522
H22   -0.795  1.160   1.839

Bonds of each atom but hydrogen, with their lengths:
C1: H2 1.084, C20 1.336, C21 1.501
C6: H3 1.090, C7 1.521, H9 1.094, C10 1.516
C7: H4 1.091, C6 1.521, H16 1.090, C21 1.524
C10: C6 1.516, H8 1.089, O12 1.456, C20 1.500
O12: C10 1.456, C19 1.342
C14: H13 1.084, H15 1.088, H17 1.088, C19 1.500
O18: C19 1.206
C19: O12 1.342, C14 1.500, O18 1.206
C20: C1 1.336, C10 1.500, H22 1.080
C21: C1 1.501, H5 1.091, C7 1.524, H11 1.095

Double bonds: C1=C20, O18=C19

SMILES: CC(=O)O[C@@H]1C=CCCC1

Atoms in the order of the SMILES: C14, C19, O18, O12, C10, C20, C1, C21, C7, C6

atom  x (Å)   y (Å)   z (Å)
H1    2.715   1.192   0.272
C2    2.915   1.041   2.199
H3    -1.939  -0.788  0.825
C4    -3.359  0.102   -3.197
H5    2.904   -1.097  2.050
H6    2.231   1.850   2.476
C7    0.984   -0.358  1.492
H8    -3.288  0.855   -3.974
H9    1.943   -0.452  3.389
C10   0.895   -1.040  0.343
H11   -4.359  0.080   -2.771
H12   0.146   0.245   1.825
C13   2.211   -0.308  2.341
O14   -0.285  -1.652  -1.587
H15   3.768   1.081   2.874
C16   -1.542  -0.314  -0.070
H17   -3.151  -0.881  -3.615
H18   -1.299  0.726   0.145
O19   3.438   1.238   0.903
O20   -1.452  1.183   -2.197
O21   -2.561  -0.396  -1.046
C22   -0.293  -1.055  -0.533
H23   1.725   -1.639  -0.013
C24   -2.348  0.383   -2.133

Bonds of each atom but hydrogen, with their lengths:
C2: H6 1.095, C13 1.528, H15 1.089, O19 1.411
C4: H8 1.084, H11 1.087, H17 1.088, C24 1.494
C7: C10 1.339, H12 1.085, C13 1.493
C10: C7 1.339, C22 1.476, H23 1.084
C13: C2 1.528, H5 1.090, C7 1.493, H9 1.091
O14: C22 1.211
C16: H3 1.088, H18 1.089, O21 1.413, C22 1.524
O19: H1 0.961, C2 1.411
O20: C24 1.203
O21: C16 1.413, C24 1.354
C22: C10 1.476, O14 1.211, C16 1.524
C24: C4 1.494, O20 1.203, O21 1.354

Double bonds: C7=C10, O14=C22, O20=C24

SMILES: CC(=O)OCC(=O)/C=C/CCO

Atoms in the order of the SMILES: C4, C24, O20, O21, C16, C22, O14, C10, C7, C13, C2, O19